Proton affinities (computed, gas phase, 298.15 K, from a machine-learned potential, ±2 kJ/mol):

COc1cc(C)cc(C(F)(F)F)c1

ion formed: atom, proton affinity (kJ/mol)
C[OH+]c1cc(C)cc(C(F)(F)F)c1: O, 763

COc1cc(C)cc(C=O)c1

COc1cc(C)cc(C=[OH+])c1: O, 845
C[OH+]c1cc(C)cc(C=O)c1: O, 772

COc1cc(F)cc(SC)c1

COc1cc(F)cc([SH+]C)c1: S, 834
C[OH+]c1cc(F)cc(SC)c1: O, 773

COc1cc(NC(C)=O)cc([N+](=O)[O-])c1

COc1cc(NC(C)=[OH+])cc([N+](=O)[O-])c1: O, 862
C[OH+]c1cc(NC(C)=O)cc([N+](=O)[O-])c1: O, 763

COc1cc(OC(C)=O)cc(C(C)(C)C)c1

COc1cc(OC(C)=[OH+])cc(C(C)(C)C)c1: O, 860
C[OH+]c1cc(OC(C)=O)cc(C(C)(C)C)c1: O, 801
COc1cc([OH+]C(C)=O)cc(C(C)(C)C)c1: O, 779

COc1cc(S(C)(=O)=O)cc(S(C)(=O)=O)c1

COc1cc(S(C)(=O)=O)cc(S(C)(=O)=[OH+])c1: O, 816
C[OH+]c1cc(S(C)(=O)=O)cc(S(C)(=O)=O)c1: O, 733

COc1cc(S)cc(CO)c1

COc1cc([SH2+])cc(CO)c1: S, 812
COc1cc(S)cc(C[OH2+])c1: O, 803
C[OH+]c1cc(S)cc(CO)c1: O, 793

CS(=O)(=O)c1cc(Br)cc(S(C)(=O)=O)c1

CS(=O)(=O)c1cc(Br)cc(S(C)(=O)=[OH+])c1: O, 796